**Computed geometry and vibrations (gas phase, Å, at the energy minimum)**

**C=C[C@H](O/C=C\[N+](=O)[O-])C(F)F, C6H7F2NO3**

19
C=C[C@H](O/C=C\[N+](=O)[O-])C(F)F C6H7F2NO3
C -0.79 -2.26 -1.04
H -1.89 -0.50 -0.89
H 1.08 1.89 -1.14
C 1.21 0.73 2.17
C 0.34 1.51 1.52
C -0.38 1.09 0.28
O 0.37 -4.19 -1.24
H 1.44 -0.27 1.82
O 1.35 -2.53 -0.24
F -0.29 3.25 -0.62
C 0.02 1.97 -0.90
H -1.46 1.18 0.41
H 0.12 2.51 1.87
H 1.70 1.08 3.06
F -0.70 1.61 -1.99
N 0.40 -3.04 -0.82
O -0.02 -0.25 -0.04
H -1.57 -2.80 -1.54
C -0.94 -0.98 -0.67

Harmonic vibrations (cm^-1): 30, 40, 69, 77, 97, 106, 201, 226, 311, 346, 373, 390, 419, 491, 567, 616, 648, 662, 727, 800, 831, 945, 949, 980, 1009, 1020, 1035, 1099, 1125, 1142, 1153, 1186, 1292, 1308, 1324, 1356, 1376, 1395, 1432, 1439, 1456, 1571, 1696, 1716, 3034, 3121, 3161, 3177, 3191, 3259, 3280
Zero-point energy: 354 kJ/mol
Entropy at 298.15 K (vibrations below 60 cm^-1 counted as 60): 461.3 J/(mol K)
Rotational constants (GHz): 1.643, 0.501, 0.412

**C=C[C@H](O/C=C/[N+](=O)[O-])c1ccc(F)cc1, C11H10FNO3**

26
C=C[C@H](O/C=C/[N+](=O)[O-])c1ccc(F)cc1 C11H10FNO3
C 0.11 -1.30 -1.13
H -3.69 -1.71 1.45
C -0.41 -0.30 -0.31
C -0.95 1.00 -2.27
H -1.82 -0.97 2.80
H 2.15 -0.14 0.56
H -1.36 1.89 -2.74
N 3.39 1.40 1.31
H 0.53 -2.19 -0.68
C 0.10 -1.17 -2.51
C -0.95 0.85 -0.89
O 3.47 2.42 1.98
H -2.74 -1.35 -0.10
H 0.34 -1.19 1.47
H 1.18 2.14 2.42
H 0.51 -1.93 -3.16
F -0.44 0.13 -4.39
C 1.06 1.24 1.84
O 4.32 0.88 0.71
H -1.35 1.63 -0.26
C 2.12 0.72 1.19
O -0.18 0.76 1.88
C -0.44 -0.48 1.18
C -1.76 -0.96 1.72
C -2.78 -1.36 0.98
C -0.43 -0.01 -3.05

Harmonic vibrations (cm^-1): 32, 38, 50, 74, 91, 132, 164, 172, 187, 224, 269, 348, 377, 391, 419, 427, 478, 526, 540, 576, 600, 642, 655, 732, 738, 784, 809, 811, 835, 852, 869, 958, 964, 973, 982, 995, 1000, 1021, 1031, 1034, 1098, 1114, 1177, 1228, 1255, 1270, 1279, 1310, 1321, 1327, 1328, 1354, 1382, 1397, 1450, 1454, 1554, 1574, 1646, 1661, 1688, 1696, 3010, 3155, 3173, 3174, 3198, 3218, 3220, 3226, 3249, 3285
Zero-point energy: 510 kJ/mol
Entropy at 298.15 K (vibrations below 60 cm^-1 counted as 60): 507.9 J/(mol K)
Rotational constants (GHz): 0.642, 0.352, 0.259

**C=C[C@H](O/C=C/[SiH3])C(=C)C, C8H14OSi**

24
C=C[C@H](O/C=C/[SiH3])C(=C)C C8H14OSi
Si 2.79 -2.60 0.24
H -1.60 3.74 1.63
C -0.71 0.51 0.64
H 0.09 3.11 1.19
H -1.27 0.52 -2.80
H -0.89 1.90 -1.75
H 0.33 0.67 -2.05
H 2.77 -3.36 -1.02
C 1.36 -1.45 0.37
H 4.04 -1.80 0.30
C 1.57 -0.13 0.47
O 0.67 0.87 0.59
C -2.11 -0.94 -0.78
C -0.96 2.92 1.32
C -1.23 0.06 -0.71
C -1.48 1.72 1.10
H -2.42 -1.48 0.10
H 2.57 0.30 0.48
C -0.74 0.83 -1.90
H -2.54 1.54 1.22
H 0.35 -1.83 0.35
H -2.55 -1.23 -1.73
H -0.84 -0.30 1.37
H 2.80 -3.58 1.35

Harmonic vibrations (cm^-1): 46, 73, 88, 106, 116, 163, 182, 197, 232, 241, 265, 320, 383, 473, 513, 576, 623, 644, 664, 669, 729, 816, 849, 873, 918, 949, 953, 953, 954, 982, 986, 991, 1011, 1024, 1042, 1075, 1134, 1197, 1262, 1300, 1317, 1321, 1361, 1387, 1414, 1447, 1453, 1485, 1499, 1641, 1694, 1704, 2239, 2244, 2246, 3018, 3037, 3102, 3134, 3137, 3159, 3173, 3176, 3182, 3228, 3257
Zero-point energy: 512 kJ/mol
Entropy at 298.15 K (vibrations below 60 cm^-1 counted as 60): 463.4 J/(mol K)
Rotational constants (GHz): 1.767, 0.615, 0.523

**C=C[C@H](O/C=C\[SiH3])C(=C)C, C8H14OSi**

24
C=C[C@H](O/C=C\[SiH3])C(=C)C C8H14OSi
C -0.88 -1.99 -0.62
H -0.27 2.61 -1.62
H -1.96 -0.52 -1.66
C 1.22 -1.15 0.42
C 1.86 -0.45 -0.74
H -1.08 4.56 -0.46
H -0.36 3.01 1.95
H 1.40 -2.25 2.21
C -0.29 -1.13 0.46
H -2.05 -2.24 -2.34
C -0.59 2.38 1.10
H 2.98 -1.83 1.35
C 1.90 -1.77 1.38
H -0.12 0.61 2.21
Si -1.15 3.08 -0.52
C -0.46 1.07 1.28
C -1.67 -1.55 -1.59
H 1.63 0.61 -0.72
H 2.94 -0.58 -0.71
O -0.78 0.20 0.29
H -0.59 -3.03 -0.56
H -0.62 -1.50 1.43
H -2.53 2.69 -0.84
H 1.48 -0.84 -1.69

Harmonic vibrations (cm^-1): 27, 55, 70, 73, 95, 107, 169, 188, 212, 272, 323, 356, 397, 471, 515, 560, 609, 655, 676, 690, 736, 744, 812, 850, 926, 947, 952, 955, 964, 968, 971, 989, 1015, 1033, 1045, 1077, 1094, 1161, 1250, 1300, 1319, 1322, 1355, 1398, 1416, 1450, 1456, 1484, 1501, 1654, 1694, 1704, 2241, 2245, 2252, 3005, 3038, 3103, 3134, 3141, 3144, 3158, 3172, 3193, 3230, 3256
Zero-point energy: 511 kJ/mol
Entropy at 298.15 K (vibrations below 60 cm^-1 counted as 60): 473.2 J/(mol K)
Rotational constants (GHz): 1.554, 0.714, 0.597

**C=C[C@H](O/C=C\[SiH3])OC(C)=O, C7H12O3Si**

23
C=C[C@H](O/C=C\[SiH3])OC(C)=O C7H12O3Si
H 1.66 -2.86 -3.59
C 0.32 -2.37 -1.27
H -2.85 2.78 1.12
O -0.83 1.29 0.83
H 3.44 1.72 1.17
H -0.10 -3.37 -1.29
C -2.09 0.80 0.98
C 1.43 1.19 1.43
H 1.25 1.87 2.25
O -2.32 -0.33 1.34
Si 1.41 -1.76 -2.64
H 2.78 0.42 0.02
H -3.09 1.99 -0.44
H 0.78 -0.64 -3.38
C 0.02 -1.63 -0.21
H -0.61 -1.94 0.61
H 2.70 -1.28 -2.11
C 0.24 0.36 1.05
O 0.50 -0.35 -0.13
C 2.61 1.10 0.84
C -3.10 1.84 0.64
H -0.06 -0.32 1.84
H -4.09 1.50 0.95

Harmonic vibrations (cm^-1): 19, 24, 68, 73, 83, 92, 101, 114, 195, 236, 288, 343, 347, 413, 500, 548, 587, 615, 657, 674, 685, 685, 740, 811, 926, 948, 957, 965, 969, 970, 977, 1008, 1016, 1042, 1054, 1073, 1098, 1186, 1240, 1280, 1317, 1361, 1385, 1413, 1434, 1456, 1480, 1487, 1660, 1704, 1805, 2242, 2251, 2256, 3068, 3074, 3145, 3162, 3179, 3184, 3186, 3199, 3258
Zero-point energy: 462 kJ/mol
Entropy at 298.15 K (vibrations below 60 cm^-1 counted as 60): 494.0 J/(mol K)
Rotational constants (GHz): 1.237, 0.579, 0.451

**C=C[C@H](O/C=C\[SiH3])c1ccc(Cl)cc1, C11H13ClOSi**

27
C=C[C@H](O/C=C\[SiH3])c1ccc(Cl)cc1 C11H13ClOSi
C -0.65 -0.42 -1.14
C -0.11 -2.32 0.41
H 0.56 3.37 0.18
H -1.10 4.29 -1.27
C 1.00 -0.22 0.76
C 0.11 -0.48 -2.43
C -1.87 1.21 0.04
H -0.82 -2.93 -0.14
H -1.04 4.94 1.04
H 1.76 -1.64 -1.81
H -1.59 -0.96 -1.26
Si -0.84 3.81 0.10
C 0.58 -2.88 1.48
C 0.09 -1.00 0.04
C 1.27 -1.12 -2.61
O -0.95 0.97 -0.94
C -1.98 2.43 0.57
H 2.39 -0.17 2.40
H 1.74 -1.13 -3.58
H 0.43 -3.91 1.77
H -2.77 2.56 1.30
H -2.49 0.36 0.32
C 1.48 -2.09 2.18
Cl 2.33 -2.77 3.52
H 1.15 0.81 0.48
H -0.36 0.05 -3.25
C 1.69 -0.76 1.84

Harmonic vibrations (cm^-1): 23, 35, 51, 62, 80, 97, 122, 161, 167, 223, 291, 324, 340, 358, 399, 414, 457, 504, 536, 585, 632, 639, 673, 688, 720, 744, 748, 814, 832, 845, 861, 948, 954, 959, 963, 964, 969, 987, 993, 1018, 1025, 1035, 1097, 1113, 1120, 1126, 1195, 1230, 1245, 1304, 1316, 1327, 1340, 1376, 1396, 1439, 1454, 1531, 1623, 1648, 1656, 1694, 2242, 2248, 2253, 2990, 3134, 3152, 3171, 3176, 3190, 3195, 3213, 3214, 3246
Zero-point energy: 538 kJ/mol
Entropy at 298.15 K (vibrations below 60 cm^-1 counted as 60): 520.8 J/(mol K)
Rotational constants (GHz): 0.787, 0.286, 0.237